Calculated reaction enthalpies from bond strengths (gas phase, 298.15 K, bond dissociation enthalpies in kJ/mol, ±2 kJ/mol)

C=CCN=CCCO + ammonia (N) -> C=CCN=CCN + methanol (CO); broken C-C in C=CCN=CCCO 330, N-H in ammonia (N) 449; formed C-N in C=CCN=CCN 314, C-H in methanol (CO) 402; ΔH 779 - 716 = 63 kJ/mol